Enthalpies of isomers, computed (gas phase, 298.15 K)

C6H5F3N2 (±0.5 kcal/mol)

isomer: ΔH relative to the lowest isomer listed (kcal/mol)
Nc1ccncc1C(F)(F)F: 0.0
Nc1cnccc1C(F)(F)F: 3.3
C=Cc1c[nH]c(C(F)(F)F)n1: 15.4

C4H11O2PS (±0.18 kcal/mol)

COCC[P@H][S@](C)=O: 0.0
COCC[P@H][S@@](C)=O: 1.4

C5H7ClO3 (±0.19 kcal/mol)

CC(=O)O[C@H](O)/C=C/Cl: 0.0
CC(=O)O[C@H](O)/C=C\Cl: 0.5

C7H9N (±0.4 kcal/mol)

c1c[nH]c(C2CC2)c1: 0.0
C=CC[C@H](C#N)C=C: 9.6
C#CCC#CN(C)C: 72.1

C5H8O3S (±0.19 kcal/mol)

C[S@](=O)/C=C/[C@H](O)C=O: 0.0
C[S@](=O)/C=C/[C@@H](O)C=O: 0.0
C[S@](=O)/C=C\[C@H](O)C=O: 1.0
C[S@](=O)/C=C\[C@@H](O)C=O: 1.6

C11H14N2OS (±0.2 kcal/mol)

C=C[C@H](N/C=C\NC(C)=O)c1cccs1: 0.0
C=C[C@H](N/C=C/NC(C)=O)c1cccs1: 2.6

C14H23N7O3 (±0.3 kcal/mol)

COCCOc1ncnnc1NC(=O)N[C@H]1CN[C@]2(N)CCC[C@H]12: 0.0
COCCOc1ncnnc1NC(=O)N[C@H]1CN[C@@]2(N)CCC[C@@H]12: 3.5
COCCOc1ncnnc1NC(=O)N[C@H]1CN[C@]2(N)CCC[C@@H]12: 13.8
COCCOc1ncnnc1NC(=O)N[C@H]1CN[C@@]2(N)CCC[C@H]12: 13.8

C15H30N6O (±0.3 kcal/mol)

C=C[C@]12CCCC[C@]1(NN)NC[C@H](CN)C[C@@H](NC(N)=O)C2: 0.0
C=C[C@]12CCCC[C@@]1(NN)NC[C@H](CN)C[C@@H](NC(N)=O)C2: 1.6
C=C[C@]12CCCC[C@@]1(NN)NC[C@@H](CN)C[C@H](NC(N)=O)C2: 4.2
C=C[C@]12CCCC[C@]1(NN)NC[C@@H](CN)C[C@H](NC(N)=O)C2: 5.6